Conformers (computed, isolated molecules, atoms numbered as in the SMILES, hydrogens last, from a machine-learned potential, ±0.1 kcal/mol):

COC(=O)c1coc(NC#N)c1Cl

conformer: shape, ΔE (kcal/mol)
1: C1-O2-C3-O4 0°; O2-C3-C5-C6 2°; O7-C8-N9-C10 -27°, 0.00
2: C1-O2-C3-O4 0°; O2-C3-C5-C6 -180°; O7-C8-N9-C10 -33°, 0.17
3: C1-O2-C3-O4 0°; O2-C3-C5-C6 -177°; O7-C8-N9-C10 120°, 0.80
4: C1-O2-C3-O4 -1°; O2-C3-C5-C6 -1°; O7-C8-N9-C10 -117°, 0.88

COC(=O)c1coc(S(C)(=O)=O)c1S[C@]1(N)CC[C@H](C(C)C)S1

1: C1-O2-C3-O4 0°; O2-C3-C5-C6 -8°; O7-C8-S9-C10 -116°; C8-C13-S14-C15 106°; C13-S14-C15-N16 54°; hydrogen bond N16-H···O4 2.18 Å, 0.00
2: C1-O2-C3-O4 5°; O2-C3-C5-C6 -154°; O7-C8-S9-C10 114°; C8-C13-S14-C15 -100°; C13-S14-C15-N16 -177°, 1.80
3: C1-O2-C3-O4 -1°; O2-C3-C5-C6 -6°; O7-C8-S9-C10 116°; C8-C13-S14-C15 -96°; C13-S14-C15-N16 43°; hydrogen bond N16-H···O12 2.19 Å, 2.25
4: C1-O2-C3-O4 0°; O2-C3-C5-C6 -6°; O7-C8-S9-C10 -114°; C8-C13-S14-C15 105°; C13-S14-C15-N16 52°; hydrogen bond N16-H···O4 2.22 Å, 2.70

COC(=O)c1coc(S(C)(=O)=O)c1S[C@]1(N)CC[C@@H](C(C)C)S1

1: C1-O2-C3-O4 0°; O2-C3-C5-C6 -1°; O7-C8-S9-C10 112°; C8-C13-S14-C15 -98°; C13-S14-C15-N16 46°; hydrogen bond N16-H···O12 2.08 Å, 0.00
2: C1-O2-C3-O4 -2°; O2-C3-C5-C6 178°; O7-C8-S9-C10 -116°; C8-C13-S14-C15 95°; C13-S14-C15-N16 -30°; hydrogen bond N16-H···O12 2.11 Å, 1.33
3: C1-O2-C3-O4 6°; O2-C3-C5-C6 -153°; O7-C8-S9-C10 114°; C8-C13-S14-C15 -100°; C13-S14-C15-N16 178°, 1.53
4: C1-O2-C3-O4 1°; O2-C3-C5-C6 13°; O7-C8-S9-C10 -116°; C8-C13-S14-C15 102°; C13-S14-C15-N16 41°; hydrogen bond N16-H···O4 2.19 Å, 1.64
5: C1-O2-C3-O4 1°; O2-C3-C5-C6 5°; O7-C8-S9-C10 56°; C8-C13-S14-C15 101°; C13-S14-C15-N16 50°; hydrogen bond N16-H···O4 2.12 Å, 1.86